Electron affinities of radicals, calculated (gas phase, 298.15 K, machine-learned potential, ±2 kJ/mol)

radical: anion | electron affinity (kJ/mol)
CC1CO[C](C=O)C1: CC1CO[C-](C=O)C1 | 106
CC1COC(C[O])C1: CC1COC(C[O-])C1 | 193
CC1COC(OP([O])(=O)O)C1: CC1COC(OP(=O)([O-])O)C1 | 420
CC1COC(P([O])(=O)O)C1: CC1COC(P(=O)([O-])O)C1 | 419
CC1COC([S])C1: CC1COC([S-])C1 | 216
CCC1C[C](C(=O)O)CO1: CCC1C[C-](C(=O)O)CO1 | 167
CCC1CC(C([O])=O)CO1: CCC1CC(C(=O)[O-])CO1 | 346